Conformers, computed (gas phase, atoms numbered as in the SMILES, hydrogens last, machine-learned potential, ±0.004 eV):

ON[C@H]1CCNC[C@H](SC[C@H]2CCCCN2)C1

conformer	shape	relative energy (eV)
1	H18-O1-N2-C3 120°; O1-N2-C3-C4 174°; C7-C8-S9-C10 176°; C8-S9-C10-C11 -88°; S9-C10-C11-C12 -64°; C10 on C11 equatorial; hydrogen bond O1-H···N16 1.87 Å	0.000
2	H18-O1-N2-C3 129°; O1-N2-C3-C4 163°; C7-C8-S9-C10 -55°; C8-S9-C10-C11 174°; S9-C10-C11-C12 173°; C10 on C11 equatorial	0.331
3	H18-O1-N2-C3 130°; O1-N2-C3-C4 164°; C7-C8-S9-C10 164°; C8-S9-C10-C11 127°; S9-C10-C11-C12 176°; C10 on C11 equatorial	0.335
4	H18-O1-N2-C3 125°; O1-N2-C3-C4 54°; C7-C8-S9-C10 -77°; C8-S9-C10-C11 115°; S9-C10-C11-C12 178°; C10 on C11 equatorial	0.373
5	H18-O1-N2-C3 127°; O1-N2-C3-C4 163°; C7-C8-S9-C10 67°; C8-S9-C10-C11 161°; S9-C10-C11-C12 -68°; C10 on C11 equatorial	0.379

ON[C@H]1CCNC[C@@H](SC[C@H]2CCCCN2)C1

conformer	shape	relative energy (eV)
1	H18-O1-N2-C3 129°; O1-N2-C3-C4 163°; C7-C8-S9-C10 69°; C8-S9-C10-C11 -128°; S9-C10-C11-C12 -63°; C10 on C11 equatorial	0.000
2	H18-O1-N2-C3 123°; O1-N2-C3-C4 -71°; C7-C8-S9-C10 84°; C8-S9-C10-C11 -69°; S9-C10-C11-C12 -177°; C10 on C11 axial	0.061
3	H18-O1-N2-C3 127°; O1-N2-C3-C4 164°; C7-C8-S9-C10 -60°; C8-S9-C10-C11 -160°; S9-C10-C11-C12 180°; C10 on C11 equatorial	0.064
4	H18-O1-N2-C3 124°; O1-N2-C3-C4 -70°; C7-C8-S9-C10 -72°; C8-S9-C10-C11 180°; S9-C10-C11-C12 65°; C10 on C11 axial	0.092
5	H18-O1-N2-C3 123°; O1-N2-C3-C4 -70°; C7-C8-S9-C10 -94°; C8-S9-C10-C11 63°; S9-C10-C11-C12 64°; C10 on C11 axial	0.107

ON[C@H]1CCNC[C@@H](SC[C@@H]2CCCCN2)C1

conformer	shape	relative energy (eV)
1	H18-O1-N2-C3 -122°; O1-N2-C3-C4 177°; C7-C8-S9-C10 73°; C8-S9-C10-C11 -138°; S9-C10-C11-C12 -174°; C10 on C11 equatorial	0.000
2	H18-O1-N2-C3 -124°; O1-N2-C3-C4 -180°; C7-C8-S9-C10 59°; C8-S9-C10-C11 147°; S9-C10-C11-C12 -72°; C10 on C11 equatorial	0.083
3	H18-O1-N2-C3 127°; O1-N2-C3-C4 -77°; C7-C8-S9-C10 -157°; C8-S9-C10-C11 78°; S9-C10-C11-C12 -178°; C10 on C11 axial	0.088
4	H18-O1-N2-C3 -124°; O1-N2-C3-C4 178°; C7-C8-S9-C10 71°; C8-S9-C10-C11 161°; S9-C10-C11-C12 -72°; C10 on C11 equatorial	0.104
5	H18-O1-N2-C3 -125°; O1-N2-C3-C4 178°; C7-C8-S9-C10 -94°; C8-S9-C10-C11 66°; S9-C10-C11-C12 178°; C10 on C11 equatorial	0.129

CN(C)NC(=O)NCc1ccccc1

conformer	shape	relative energy (eV)
1	C1-N2-N4-C5 -87°; N2-N4-C5-O6 157°; N4-C5-N7-C8 170°; C5-N7-C8-C9 -89°; N7-C8-C9-C10 -108°	0.000
2	C1-N2-N4-C5 -148°; N2-N4-C5-O6 -157°; N4-C5-N7-C8 -169°; C5-N7-C8-C9 87°; N7-C8-C9-C10 -74°	0.000
3	C1-N2-N4-C5 150°; N2-N4-C5-O6 156°; N4-C5-N7-C8 167°; C5-N7-C8-C9 -88°; N7-C8-C9-C10 -103°	0.001
4	C1-N2-N4-C5 -149°; N2-N4-C5-O6 -156°; N4-C5-N7-C8 -171°; C5-N7-C8-C9 93°; N7-C8-C9-C10 111°	0.001
5	C1-N2-N4-C5 -90°; N2-N4-C5-O6 165°; N4-C5-N7-C8 -165°; C5-N7-C8-C9 90°; N7-C8-C9-C10 108°	0.009

OCc1ccc2c(Cl)c[nH]c2c1

conformer	shape	relative energy (eV)
1	H13-O1-C2-C3 50°; O1-C2-C3-C4 -105°	0.000
2	H13-O1-C2-C3 180°; O1-C2-C3-C4 180°	0.013
3	H13-O1-C2-C3 171°; O1-C2-C3-C4 -55°	0.050

O=[N+]([O-])[C@H]1CSC[C@H]1OC(F)(F)F

conformer	shape	relative energy (eV)
1	O1-N2-C4-C5 7°; C7-C8-O9-C10 -99°; C8-O9-C10-F11 -63°	0.000
2	O1-N2-C4-C5 -42°; C7-C8-O9-C10 -144°; C8-O9-C10-F11 -56°	0.033
3	O1-N2-C4-C5 -48°; C7-C8-O9-C10 -100°; C8-O9-C10-F11 175°	0.049